Calculated bonds broken and formed (isolated molecules, 298.15 K, bond dissociation enthalpies in kJ/mol, ±3 kJ/mol)

Nc1ccc2c(S)c[nH]c2c1 + Br (hydrogen bromide) -> NBr + Sc1c[nH]c2ccccc12
Broken: N-C in Nc1ccc2c(S)c[nH]c2c1 433, Br-H in Br (hydrogen bromide) 365
Formed: N-Br in NBr 218, C-H in Sc1c[nH]c2ccccc12 473
ΔH = 798 - 691 = 107 kJ/mol

Nc1ccc2c([N+](=O)[O-])c[nH]c2c1 + CCl (chloromethane) -> C (methane) + Nc1cc(Cl)c2c([N+](=O)[O-])c[nH]c2c1
Broken: H-C in Nc1ccc2c([N+](=O)[O-])c[nH]c2c1 481, C-Cl in CCl (chloromethane) 350
Formed: H-C in C (methane) 438, C-Cl in Nc1cc(Cl)c2c([N+](=O)[O-])c[nH]c2c1 388
ΔH = 831 - 826 = 5 kJ/mol

Nc1ccc2cc[nH]c2c1 + S (hydrogen sulfide) -> Nc1ccc2c(S)c[nH]c2c1 + [H][H] (hydrogen)
Broken: C-H in Nc1ccc2cc[nH]c2c1 501, S-H in S (hydrogen sulfide) 380
Formed: C-S in Nc1ccc2c(S)c[nH]c2c1 400, H-H in [H][H] (hydrogen) 435
ΔH = 881 - 835 = 46 kJ/mol

O=C(O)c1c[nH]c2cc(-c3ccccc3)ccc12 + N (ammonia) -> Nc1c[nH]c2cc(-c3ccccc3)ccc12 + O=CO (formic acid)
Broken: C-C in O=C(O)c1c[nH]c2cc(-c3ccccc3)ccc12 489, N-H in N (ammonia) 449
Formed: C-N in Nc1c[nH]c2cc(-c3ccccc3)ccc12 446, C-H in O=CO (formic acid) 412
ΔH = 938 - 858 = 80 kJ/mol

O=C(O)c1c[nH]c2cc(C3CC3)ccc12 + [H][H] (hydrogen) -> C1CC1 (cyclopropane) + O=C(O)c1c[nH]c2ccccc12
Broken: C-C in O=C(O)c1c[nH]c2cc(C3CC3)ccc12 472, H-H in [H][H] (hydrogen) 435
Formed: C-H in C1CC1 (cyclopropane) 455, C-H in O=C(O)c1c[nH]c2ccccc12 473
ΔH = 907 - 928 = -21 kJ/mol